Enthalpies of isomers, calculated (gas phase, 298.15 K):

C13H14 (±0.6 kcal/mol):

| isomer | relative enthalpy (kcal/mol) |
| --- | --- |
| C#CCc1cccc(/C=C/CC)c1 | 2.1 |
| C=CCC=C=Cc1ccc(C)cc1 | 0.0 |

C15H14S (±0.3 kcal/mol):

| isomer | relative enthalpy (kcal/mol) |
| --- | --- |
| C=C(C)/C=C\c1cccc(-c2cccs2)c1 | 5.4 |
| C=C(C)/C=C/c1cccc(-c2cccs2)c1 | 0.0 |

C4H4F2O3 (±0.19 kcal/mol):

| isomer | relative enthalpy (kcal/mol) |
| --- | --- |
| O=C(O)[C@H]1O[C@H]1C(F)F | 0.0 |
| O=C(O)[C@H]1O[C@@H]1C(F)F | 0.0 |